**Computed conformers (gas phase, atoms numbered as in the SMILES, hydrogens last, from a machine-learned potential, ±0.1 kcal/mol)**

**N[C@@H](CS)CCc1ccccc1**

conformer,shape,ΔE (kcal/mol)
1,H13-N1-C2-C3 171°; N1-C2-C3-S4 -61°; C2-C3-S4-H18 -66°; N1-C2-C5-C6 62°; C2-C5-C6-C7 59°,0.00
2,H13-N1-C2-C3 62°; N1-C2-C3-S4 60°; C2-C3-S4-H18 74°; N1-C2-C5-C6 63°; C2-C5-C6-C7 63°,0.11
3,H13-N1-C2-C3 -178°; N1-C2-C3-S4 -61°; C2-C3-S4-H18 81°; N1-C2-C5-C6 64°; C2-C5-C6-C7 174°,0.75
4,H13-N1-C2-C3 -79°; N1-C2-C3-S4 59°; C2-C3-S4-H18 -75°; N1-C2-C5-C6 57°; C2-C5-C6-C7 58°,0.84
5,H13-N1-C2-C3 -172°; N1-C2-C3-S4 66°; C2-C3-S4-H18 -47°; N1-C2-C5-C6 -177°; C2-C5-C6-C7 -175°,0.86

**CNc1cncc([C@@H](C)CCl)c1C(F)(F)F**

conformer,shape,ΔE (kcal/mol)
1,C1-N2-C3-C4 11°; C6-C7-C8-C9 -49°; C7-C8-C10-Cl11 174°; C7-C12-C13-F14 55°,0.00
2,C1-N2-C3-C4 10°; C6-C7-C8-C9 -62°; C7-C8-C10-Cl11 172°; C7-C12-C13-F14 -178°,0.02
3,C1-N2-C3-C4 -10°; C6-C7-C8-C9 -68°; C7-C8-C10-Cl11 61°; C7-C12-C13-F14 -176°,0.40
4,C1-N2-C3-C4 -12°; C6-C7-C8-C9 -42°; C7-C8-C10-Cl11 -67°; C7-C12-C13-F14 53°,0.79